## Bond dissociation enthalpies (computed, gas phase, 298.15 K, ±0.5 kcal/mol)

### CC(=O)OCC(=O)C=[N+]=[N-]

| bond | radicals formed | bond dissociation enthalpy (kcal/mol) |
| --- | --- | --- |
| C-H | CC(=O)OCC(=O)[C]=[N+]=[N-] + [H] | 103.9 |
| C-H | [CH2]C(=O)OCC(=O)C=[N+]=[N-] + [H] | 98.9 |
| C-O | C[C]=O + [N-]=[N+]=CC(=O)C[O] | 98.5 |
| C-C | [CH3] + [N-]=[N+]=CC(=O)CO[C]=O | 96.4 |
| C-H | CC(=O)O[CH]C(=O)C=[N+]=[N-] + [H] | 90.6 |
| C-C | CC(=O)OC[C]=O + [CH]=[N+]=[N-] | 87.6 |
| C-O | CC([O])=O + [CH2]C(=O)C=[N+]=[N-] | 80.0 |
| C-C | [CH2]OC(C)=O + [N-]=[N+]=C[C]=O | 79.5 |

### CC(C)(C)CC(=O)C=[N+]=[N-]

| bond | radicals formed | bond dissociation enthalpy (kcal/mol) |
| --- | --- | --- |
| C-H | CC(C)(C)CC(=O)[C]=[N+]=[N-] + [H] | 105.2 |
| C-H | [CH2]C(C)(C)CC(=O)C=[N+]=[N-] + [H] | 102.2 |
| C-H | CC(C)(C)[CH]C(=O)C=[N+]=[N-] + [H] | 92.9 |
| C-C | CC(C)(C)C[C]=O + [CH]=[N+]=[N-] | 88.1 |
| C-C | [CH3] + C[C](C)CC(=O)C=[N+]=[N-] | 86.9 |
| C-C | [CH2]C(C)(C)C + [N-]=[N+]=C[C]=O | 83.7 |
| C-C | C[C](C)C + [CH2]C(=O)C=[N+]=[N-] | 81.4 |

### CC(C)CC(=O)C=[N+]=[N-]

| bond | radicals formed | bond dissociation enthalpy (kcal/mol) |
| --- | --- | --- |
| C-H | CC(C)CC(=O)[C]=[N+]=[N-] + [H] | 104.7 |
| C-H | [CH2]C(C)CC(=O)C=[N+]=[N-] + [H] | 101.9 |
| C-H | C[C](C)CC(=O)C=[N+]=[N-] + [H] | 96.7 |
| C-H | CC(C)[CH]C(=O)C=[N+]=[N-] + [H] | 92.1 |
| C-C | CC(C)C[C]=O + [CH]=[N+]=[N-] | 88.3 |
| C-C | [CH3] + C[CH]CC(=O)C=[N+]=[N-] | 87.9 |
| C-C | [CH2]C(C)C + [N-]=[N+]=C[C]=O | 83.6 |
| C-C | C[CH]C + [CH2]C(=O)C=[N+]=[N-] | 82.7 |